Computed effects of one substituent (isolated molecules, 298.15 K, from a machine-learned potential, ±0.02 eV):

Bond dissociation enthalpy

substituent	molecule	product	bond dissociation enthalpy (eV)
hydroxymethyl	glycerol, OCC(O)CO	O[CH]C(O)CO + [H]	4.061
dimethylphosphino	CP(C)C(O)CO	CP(C)C(O)[CH]O + [H]	4.078
H	ethylene glycol, OCCO	O[CH]CO + [H]	4.091
mercapto	OCC(O)S	O[CH]C(O)S + [H]	4.094
formyl	O=CC(O)CO	O=CC(O)[CH]O + [H]	4.116
chloromethyl	OCC(O)CCl	O[CH]C(O)CCl + [H]	4.125
fluoromethyl	OCC(O)CF	O[CH]C(O)CF + [H]	4.129
acetyl	CC(=O)C(O)CO	CC(=O)C(O)[CH]O + [H]	4.135
allyl	C=CCC(O)CO	C=CCC(O)[CH]O + [H]	4.136
benzyl	OCC(O)Cc1ccccc1	O[CH]C(O)Cc1ccccc1 + [H]	4.146
hydroxy	OCC(O)O	O[CH]C(O)O + [H]	4.167
phenyl	OCC(O)c1ccccc1	O[CH]C(O)c1ccccc1 + [H]	4.181

Deprotonation enthalpy

substituent	molecule	product	deprotonation enthalpy (eV)
carboxy	CC(C)(C)CNS(=O)(=O)CC(=O)O	CC(C)(C)C[N-]S(=O)(=O)CC(=O)O	14.318
nitro	CC(C)(C)CNS(=O)(=O)C[N+](=O)[O-]	CC(C)(C)C[N-]S(=O)(=O)C[N+](=O)[O-]	14.406
cyano	CC(C)(C)CNS(=O)(=O)CC#N	CC(C)(C)C[N-]S(=O)(=O)CC#N	14.436
methylsulfonyl	CC(C)(C)CNS(=O)(=O)CS(C)(=O)=O	CC(C)(C)C[N-]S(=O)(=O)CS(C)(=O)=O	14.505
carbamoyl	CC(C)(C)CNS(=O)(=O)CC(N)=O	CC(C)(C)C[N-]S(=O)(=O)CC(N)=O	14.542
trifluoromethyl	CC(C)(C)CNS(=O)(=O)CC(F)(F)F	CC(C)(C)C[N-]S(=O)(=O)CC(F)(F)F	14.589
formyl	CC(C)(C)CNS(=O)(=O)CC=O	CC(C)(C)C[N-]S(=O)(=O)CC=O	14.603
hydroxymethyl	CC(C)(C)CNS(=O)(=O)CCO	CC(C)(C)C[N-]S(=O)(=O)CCO	14.652
acetamido	CC(=O)NCS(=O)(=O)NCC(C)(C)C	CC(=O)NCS(=O)(=O)[N-]CC(C)(C)C	14.653
bromo	CC(C)(C)CNS(=O)(=O)CBr	CC(C)(C)C[N-]S(=O)(=O)CBr	14.661
chloro	CC(C)(C)CNS(=O)(=O)CCl	CC(C)(C)C[N-]S(=O)(=O)CCl	14.676
acetyl	CC(=O)CS(=O)(=O)NCC(C)(C)C	CC(=O)CS(=O)(=O)[N-]CC(C)(C)C	14.683
fluoro	CC(C)(C)CNS(=O)(=O)CF	CC(C)(C)C[N-]S(=O)(=O)CF	14.716
hydroxy	CC(C)(C)CNS(=O)(=O)CO	CC(C)(C)C[N-]S(=O)(=O)CO	14.727
mercapto	CC(C)(C)CNS(=O)(=O)CS	CC(C)(C)C[N-]S(=O)(=O)CS	14.741
acetoxy	CC(=O)OCS(=O)(=O)NCC(C)(C)C	CC(=O)OCS(=O)(=O)[N-]CC(C)(C)C	14.796
methoxycarbonyl	COC(=O)CS(=O)(=O)NCC(C)(C)C	COC(=O)CS(=O)(=O)[N-]CC(C)(C)C	14.807
ethynyl	C#CCS(=O)(=O)NCC(C)(C)C	C#CCS(=O)(=O)[N-]CC(C)(C)C	14.821
amino	CC(C)(C)CNS(=O)(=O)CN	CC(C)(C)C[N-]S(=O)(=O)CN	14.826
methylthio	CSCS(=O)(=O)NCC(C)(C)C	CSCS(=O)(=O)[N-]CC(C)(C)C	14.846
phenyl	CC(C)(C)CNS(=O)(=O)Cc1ccccc1	CC(C)(C)C[N-]S(=O)(=O)Cc1ccccc1	14.848
aminomethyl	CC(C)(C)CNS(=O)(=O)CCN	CC(C)(C)C[N-]S(=O)(=O)CCN	14.881
methoxy	COCS(=O)(=O)NCC(C)(C)C	COCS(=O)(=O)[N-]CC(C)(C)C	14.895
tert-butyl	CC(C)(C)CNS(=O)(=O)CC(C)(C)C	CC(C)(C)C[N-]S(=O)(=O)CC(C)(C)C	14.896
dimethylamino	CN(C)CS(=O)(=O)NCC(C)(C)C	CN(C)CS(=O)(=O)[N-]CC(C)(C)C	14.916
vinyl	C=CCS(=O)(=O)NCC(C)(C)C	C=CCS(=O)(=O)[N-]CC(C)(C)C	14.925
isopropyl	CC(C)CS(=O)(=O)NCC(C)(C)C	CC(C)CS(=O)(=O)[N-]CC(C)(C)C	14.925
ethyl	CCCS(=O)(=O)NCC(C)(C)C	CCCS(=O)(=O)[N-]CC(C)(C)C	14.958
methyl	CCS(=O)(=O)NCC(C)(C)C	CCS(=O)(=O)[N-]CC(C)(C)C	14.958
H	CC(C)(C)CNS(C)(=O)=O	CC(C)(C)C[N-]S(C)(=O)=O	14.960
benzyl	CC(C)(C)CNS(=O)(=O)CCc1ccccc1	CC(C)(C)C[N-]S(=O)(=O)CCc1ccccc1	14.973
cyclopropyl	CC(C)(C)CNS(=O)(=O)CC1CC1	CC(C)(C)C[N-]S(=O)(=O)CC1CC1	14.973

Proton affinity

substituent	molecule	product	proton affinity (eV)
trifluoromethoxy	N#CC(=O)CCC(=O)OC(F)(F)F	N#CC(=O)CCC(=[OH+])OC(F)(F)F	7.974
H	N#CC(=O)CCC=O	N#CC(=O)CCC=[OH+]	8.197
acetyl	CC(=O)C(=O)CCC(=O)C#N	CC(=O)C(=[OH+])CCC(=O)C#N	8.244
hydroxy	N#CC(=O)CCC(=O)O	N#CC(=O)CCC(O)=[OH+]	8.320
methyl	CC(=O)CCC(=O)C#N	CC(=[OH+])CCC(=O)C#N	8.501
2-thienyl	N#CC(=O)CCC(=O)c1cccs1	N#CC(=O)CCC(=[OH+])c1cccs1	8.988